## Electron affinities of radicals, computed (gas phase, 298.15 K, from a machine-learned potential, ±0.5 kcal/mol)

{"radical": "[C]#CC(C=C)SC#N", "anion": "[C-]#CC(C=C)SC#N", "electron_affinity_kcal_per_mol": 88.2}